**Enthalpies of homolysis of CCC1CCC(OC)C1, computed (isolated molecules, 298.15 K, ±2 kJ/mol)**

bond: radicals formed, enthalpy of homolysis (kJ/mol)
C-C: [CH3] + [CH2]C1CCC(OC)C1, 373
C-C: [CH2]C + COC1C[CH]CC1, 359
C-O: CCC1C[CH]CC1 + C[O], 351
C-O: CCC1CCC([O])C1 + [CH3], 345
C-H: [CH2]CC1CCC(OC)C1 + [H], 424
C-H: C[CH]C1CCC(OC)C1 + [H], 413
C-H: CC[C]1CCC(OC)C1 + [H], 399
C-H: CCC1[CH]CC(OC)C1 + [H], 406
C-H: CCC1C[CH]C(OC)C1 + [H], 409
C-H: CCC1CC[C](OC)C1 + [H], 393
C-H: [CH2]OC1CCC(CC)C1 + [H], 398
C-H: CCC1[CH]C(OC)CC1 + [H], 408